**Enthalpies of homolysis (computed, gas phase, 298.15 K, machine-learned potential, ±0.5 kcal/mol)**

Nc1ccc(NO)cn1

bond  radicals formed         enthalpy of homolysis (kcal/mol)
N-O   [NH]c1ccc(N)nc1 + [OH]  45.9
O-H   Nc1ccc(N[O])cn1 + [H]   70.6
N-H   Nc1ccc([N]O)cn1 + [H]   71.4
C-N   Nc1cc[c]cn1 + [NH]O     83.9
N-H   [NH]c1ccc(NO)cn1 + [H]  91.5
C-N   [NH2] + ONc1cc[c]nc1    104.4
C-H   Nc1ccc(NO)[c]n1 + [H]   107.0
C-H   Nc1[c]cc(NO)cn1 + [H]   112.8
C-H   Nc1c[c]c(NO)cn1 + [H]   113.0

Nc1ccc(NO)nc1

bond  radicals formed         enthalpy of homolysis (kcal/mol)
N-O   [NH]c1ccc(N)cn1 + [OH]  48.6
O-H   Nc1ccc(N[O])nc1 + [H]   70.6
N-H   Nc1ccc([N]O)nc1 + [H]   73.0
C-N   Nc1cc[c]nc1 + [NH]O     84.0
N-H   [NH]c1ccc(NO)nc1 + [H]  87.9
C-N   [NH2] + ONc1cc[c]cn1    103.7
C-H   Nc1[c]nc(NO)cc1 + [H]   107.4
C-H   Nc1[c]cc(NO)nc1 + [H]   112.7
C-H   Nc1c[c]c(NO)nc1 + [H]   113.9

Nc1ccc(S)c(S)c1

bond  radicals formed           enthalpy of homolysis (kcal/mol)
S-H   Nc1ccc([S])c(S)c1 + [H]   74.3
S-H   Nc1ccc(S)c([S])c1 + [H]   78.5
C-S   Nc1c[c]c(S)cc1 + [SH]     89.6
C-S   Nc1cc[c]c(S)c1 + [SH]     89.7
N-H   [NH]c1ccc(S)c(S)c1 + [H]  90.4
C-N   [NH2] + Sc1c[c]ccc1S      105.0
C-H   Nc1c[c]c(S)c(S)c1 + [H]   112.9
C-H   Nc1[c]c(S)c(S)cc1 + [H]   113.6
C-H   Nc1[c]cc(S)c(S)c1 + [H]   113.8

Nc1cccc(F)c1O

bond  radicals formed         enthalpy of homolysis (kcal/mol)
O-H   Nc1cccc(F)c1[O] + [H]   79.9
N-H   [NH]c1cccc(F)c1O + [H]  87.1
C-N   [NH2] + Oc1[c]cccc1F    106.6
C-H   Nc1c[c]cc(F)c1O + [H]   113.5
C-O   Nc1[c]c(F)ccc1 + [OH]   113.8
C-H   Nc1[c]ccc(F)c1O + [H]   114.1
C-H   Nc1cc[c]c(F)c1O + [H]   115.9
C-F   Nc1ccc[c]c1O + [F]      126.4

Nc1cccc(NO)c1

bond  radicals formed         enthalpy of homolysis (kcal/mol)
N-O   [NH]c1cccc(N)c1 + [OH]  49.9
O-H   Nc1cccc(N[O])c1 + [H]   70.7
N-H   Nc1cccc([N]O)c1 + [H]   73.9
C-N   Nc1c[c]ccc1 + [NH]O     84.4
N-H   [NH]c1cccc(NO)c1 + [H]  90.9
C-N   [NH2] + ONc1c[c]ccc1    104.2
C-H   Nc1c[c]cc(NO)c1 + [H]   112.5
C-H   Nc1[c]ccc(NO)c1 + [H]   114.1
C-H   Nc1cc[c]c(NO)c1 + [H]   114.2
C-H   Nc1[c]c(NO)ccc1 + [H]   114.3

Nc1cccn1C=O

bond  radicals formed        enthalpy of homolysis (kcal/mol)
C-N   NC1=CC=C[N]1 + [CH]=O  70.1
N-H   [NH]c1cccn1C=O + [H]   79.1
C-H   Nc1cccn1[C]=O + [H]    96.0
C-N   [NH2] + O=Cn1[c]ccc1   110.8
C-H   Nc1cc[c]n1C=O + [H]    116.5
C-H   Nc1c[c]cn1C=O + [H]    119.2
C-H   Nc1[c]ccn1C=O + [H]    120.1